# Computed geometry (gas phase, Å, at the energy minimum)

21
C6H11N3O
C 0.524 -0.205 -1.540
H -1.191 -1.258 -2.319
H 1.181 -2.207 -2.009
H -1.652 0.467 3.685
C -0.319 0.428 0.666
C -1.051 0.935 2.909
H 0.924 0.808 -1.572
C -0.768 -0.252 -2.342
H -0.582 0.014 -3.382
N 1.026 2.066 4.058
N 0.294 -0.496 -0.128
C 1.557 -1.183 -2.070
O -0.553 1.570 0.323
H 0.168 -1.465 0.114
H -1.649 1.693 2.410
C 0.104 1.593 3.545
H -0.102 -0.805 2.276
N -0.673 -0.053 1.925
H 2.483 -1.120 -1.502
H -1.494 0.445 -1.931
H 1.773 -0.973 -3.115

Structure: CC(C)NC(=O)NCC#N

25
C8H15NO
C -2.079 0.473 0.658
H -1.899 -0.259 -1.353
C 1.695 1.322 0.938
C 0.553 -0.730 -0.012
H 2.584 0.721 1.138
O 0.347 0.494 -2.087
H 1.339 -1.381 0.383
C -0.809 1.316 0.659
C -1.976 -0.669 -0.346
H 2.360 -0.729 -2.837
H 2.573 -1.619 -1.366
H -0.693 1.803 -0.310
H 0.313 0.036 1.941
H 1.825 1.812 -0.028
H 1.636 2.099 1.700
H -0.882 -2.004 0.927
H -0.876 2.100 1.417
H -0.670 -2.343 -0.783
H -2.874 -1.289 -0.309
C 0.961 -0.316 -1.414
N 2.077 -0.930 -1.895
H -2.241 0.060 1.660
C 0.433 0.472 0.941
H -2.943 1.098 0.430
C -0.756 -1.535 -0.053

Structure: C[C@H]1CCCC[C@H]1C(N)=O

25
C8H15NO
C 0.221 -0.167 2.219
H 2.842 -0.788 -2.726
H -0.494 1.522 -0.549
H -2.615 0.741 0.457
C 1.202 0.105 1.087
O 1.905 1.229 -1.613
C -0.723 0.453 -0.519
H 1.457 1.167 1.059
H 0.028 -1.242 2.283
H -0.678 0.278 -2.685
N 2.153 -0.974 -2.021
H 0.412 -1.353 -0.286
C -1.093 0.566 1.984
C -1.688 0.189 0.633
C -1.339 0.045 -1.850
H -1.953 -0.874 0.637
H -2.282 0.566 -2.014
H 2.133 -0.444 1.245
C 1.602 0.078 -1.358
H -0.912 1.645 2.008
H 1.901 -1.919 -1.810
H -1.801 0.345 2.784
C 0.604 -0.273 -0.272
H -1.543 -1.028 -1.864
H 0.662 0.133 3.171

Structure: C[C@H]1CCCC[C@@H]1C(N)=O

35
C8H15BF2N6O3
C -0.958 0.199 0.359
H -1.345 -0.727 0.784
F 1.906 -1.722 -1.053
H -0.821 2.609 -0.924
C 0.775 -1.532 -0.287
N 5.173 -1.410 1.039
C 1.787 -1.138 1.912
O -2.256 2.832 0.557
C 0.319 -0.099 -0.452
H 1.833 -1.614 2.886
B -3.440 0.302 -0.325
C -1.964 0.786 -0.671
H -0.782 0.892 1.181
H -2.492 2.689 -1.512
N 0.992 -1.953 1.047
N 4.091 -1.873 1.615
H -4.723 -1.130 -0.560
N -1.528 0.281 -1.977
H 0.283 -0.586 -2.607
H -3.848 1.804 0.793
H 0.373 1.126 -2.238
N 3.171 -0.938 1.479
H -2.188 3.787 0.531
H 1.156 0.532 -0.158
O -4.273 0.988 0.497
H 1.361 -0.145 2.008
H 5.524 0.451 0.041
C 4.842 -0.191 0.566
O -3.841 -0.888 -0.852
F -0.138 -2.391 -0.815
C -1.851 2.307 -0.715
H -1.925 -0.640 -2.113
N 3.584 0.137 0.825
H 1.275 -2.924 1.062
C -0.071 0.182 -1.924

Structure: OC[C@]1(B(O)O)C[C@@H](C(F)(F)NCn2ncnn2)CN1

26
C10H12O4
H -1.326 -2.505 0.447
H -1.701 -0.148 -0.206
C 0.989 1.343 -1.611
H 2.401 -0.291 0.996
H 0.976 3.245 -4.234
H -0.311 3.226 -3.010
O -2.308 -1.036 2.522
H 0.336 -3.077 0.607
C 0.306 -0.332 0.529
O -0.837 -3.516 2.191
C 1.974 0.882 -0.736
C 1.631 0.056 0.320
H 0.804 -1.383 2.317
C 0.444 2.626 -3.520
C -0.338 0.967 -1.418
O 1.420 2.152 -2.613
C -0.496 -2.630 1.146
C -0.061 -1.260 1.664
C -0.665 0.133 -0.351
H -1.502 0.721 3.711
H -1.118 1.312 -2.078
O -0.735 0.388 3.228
H -1.674 -3.208 2.549
H 2.997 1.186 -0.902
H -0.041 1.800 -4.044
C -1.163 -0.653 2.499

Structure: COc1ccc([C@H](CO)C(=O)O)cc1

27
C8H17NO
H 0.857 1.639 -0.510
C -0.327 -0.846 -0.843
H -0.979 2.704 0.759
H 1.723 -2.720 -0.667
H -0.997 -2.678 -1.738
H 1.127 1.201 2.477
C -1.858 1.119 -0.420
H -1.586 1.598 -1.364
C -0.265 -2.365 -0.990
H 0.294 -0.807 1.211
H 1.626 -0.623 0.074
H 1.347 -2.529 -2.232
C -0.925 1.616 0.679
H 3.335 1.645 1.901
H 1.316 2.753 1.638
H -2.413 -0.732 -1.389
H -2.886 1.412 -0.201
H -0.572 -2.824 -0.046
O 2.763 1.330 1.201
H 0.003 -0.402 -1.791
N 1.024 -2.938 -1.364
C 0.513 1.178 0.423
C 1.421 1.669 1.530
H -2.118 -0.877 0.336
H -1.254 1.208 1.641
C -1.761 -0.394 -0.580
C 0.591 -0.337 0.264

Structure: NC[C@H]1CCC[C@@H](CO)C1